# Geometry, computed (isolated molecules, Å, at the energy minimum)

13
C7H5N
H 0.431 -2.154 0.060
C -0.813 1.057 0.070
H -0.860 3.320 -0.060
N 2.505 1.866 -0.535
H -1.842 -2.160 0.442
C 2.102 0.789 -0.401
C -0.855 2.260 0.002
C 1.735 -0.584 -0.255
C 0.507 -1.077 -0.018
H -2.832 -0.592 0.512
C -1.880 -1.081 0.382
C -0.759 -0.370 0.150
H 2.560 -1.276 -0.349
SMILES: C#CC(=C)/C=C\C#N

18
C8H8O2
C 2.058 -0.404 0.849
H -0.669 -0.006 1.024
H -4.315 0.794 -1.248
C 1.620 -0.482 2.211
H 1.427 -0.090 -1.209
H 4.098 -0.759 1.291
H -3.363 -0.132 -2.441
C -3.353 0.694 -1.736
C 1.066 -0.143 -0.189
C -1.146 0.293 -1.105
H 3.676 -0.507 -0.499
O -0.815 0.365 -2.264
C 1.221 -0.541 3.348
H 0.884 -0.597 4.354
C -0.242 0.034 0.033
H -3.091 1.608 -2.264
O -2.414 0.441 -0.687
C 3.356 -0.567 0.532
SMILES: C#CC(=C)/C=C/C(=O)OC

24
C10H14
H -2.403 -1.822 -1.503
C -1.745 0.815 -1.204
H -2.768 0.657 -1.545
H -2.206 0.422 1.473
H -1.717 1.750 -0.643
H -1.073 -2.511 -0.566
C -1.380 -1.652 -1.163
H 4.086 2.043 0.564
H 2.705 2.783 -0.430
H 0.470 -1.029 0.779
C -2.233 -0.485 0.869
C 2.801 -0.160 1.262
H -0.731 -1.595 -2.036
C 2.300 0.910 0.450
C -1.302 -0.361 -0.342
C 3.200 -1.075 1.941
H -1.940 -1.324 1.500
C 3.080 1.973 0.180
H 0.617 1.654 -0.678
H -3.260 -0.650 0.540
H 3.568 -1.870 2.541
C 0.107 -0.210 0.163
C 0.934 0.816 -0.070
H -1.109 0.921 -2.083
SMILES: C#CC(=C)/C=C/C(C)(C)C

16
C7H7NO
H -1.469 -1.214 0.516
H -2.041 3.309 -2.147
C -1.406 2.656 -1.602
H 1.038 0.132 -2.040
C 0.713 -0.107 -1.035
H 1.174 0.582 1.550
C 0.846 -1.367 -0.608
O 1.274 -2.437 1.455
C 0.456 -1.897 0.735
H 0.086 2.088 1.564
C 0.174 1.026 -0.255
C 0.493 1.242 1.031
N -0.860 -1.800 1.055
C -0.685 1.927 -0.966
H 1.334 -2.093 -1.244
H -1.128 -2.048 1.991
SMILES: C#CC(=C)/C=C\C(N)=O